Reaction thermochemistry (computed, gas phase, 298.15 K, ±0.6 kcal/mol):

{"reaction": "NC1CSC(C(=O)O)C1 + C (methane) = CC1CC(N)CS1 + O=CO (formic acid)", "heat_of_reaction_kcal_per_mol": 7.6}